Calculated forces (±0.2 kcal/mol/Å), one bond to hydrogen stretched or pressed. Atoms in the order of the SMILES, hydrogens last

molecule	bond	relaxed length (Å)	length (Å)	force on H, away from its neighbour (kcal/mol/Å)	energy above the relaxed shape (kcal/mol)
C#CC=C=CCS	C1–H8	1.061	0.934	171.8	9.7
C[S@@](=O)C[C@H](N)N=O	C5–H14	1.095	1.205	-57.5	3.5
CC(=O)N[C@H]1CC[C@H](S(C)(=O)=O)CC1	C7–H23	1.091	1.418	-101.6	22.6
NCCOC(=O)CB(O)O	O9–H19	0.956	1.147	-125.2	14.9
OC[C@@H](Br)COC(F)(F)F	C2–H12	1.090	1.416	-104.1	23.0
CC[C@@H]1CCC=C[C@@H]1CO	C5–H20	1.092	0.961	144.8	8.3